Bond lengths and angles, calculated (gas phase, atoms numbered as in the SMILES, hydrogens last)

C=C(CO/C=C\CC(=O)O)Cc1ccccc1:

bond: length (Å)
C1=C2: 1.334
C2-C3: 1.502
C3-O4: 1.428
O4-C5: 1.357
C5=C6: 1.332
C6-C7: 1.494
C7-C8: 1.509
C8=O9: 1.203
C8-O10: 1.351
C2-C11: 1.505
C11-C12: 1.511
C12:C13: 1.393
C13:C14: 1.392
C14:C15: 1.390
C15:C16: 1.392
C16:C17: 1.389
C17:C12: 1.396

angle: value (degrees)
C1-C2-C3: 120.6
C1-C2-C11: 123.0
C3-C2-C11: 116.4
C2-C3-O4: 112.2
C3-O4-C5: 114.5
O4-C5-C6: 121.1
C5-C6-C7: 122.5
C6-C7-C8: 113.9
C7-C8-O9: 126.8
C7-C8-O10: 110.9
O9-C8-O10: 122.3
C2-C11-C12: 112.1
C11-C12-C13: 120.8
C11-C12-C17: 120.4

C#C[C@H]1C(=O)N[C@H]1CC(C)=O:

bond: length (Å)
C1#C2: 1.205
C2-C3: 1.448
C3-C4: 1.558
C4=O5: 1.198
C4-N6: 1.363
N6-C7: 1.460
C7-C8: 1.509
C8-C9: 1.513
C9-C10: 1.504
C9=O11: 1.213
C7-C3: 1.563

angle: value (degrees)
C1-C2-C3: 179.3
C2-C3-C4: 116.8
C2-C3-C7: 118.3
C4-C3-C7: 85.1
C3-C4-O5: 135.1
C3-C4-N6: 90.9
O5-C4-N6: 133.9
C4-N6-C7: 96.7
N6-C7-C8: 114.5
N6-C7-C3: 87.3
C8-C7-C3: 117.2
C7-C8-C9: 111.9
C8-C9-C10: 116.6
C8-C9-O11: 121.2

C#C[C@H]1C(=O)N[C@@H]1CC(C)=O:

bond: length (Å)
C1#C2: 1.205
C2-C3: 1.447
C3-C4: 1.558
C4=O5: 1.198
C4-N6: 1.366
N6-C7: 1.462
C7-C8: 1.509
C8-C9: 1.515
C9-C10: 1.504
C9=O11: 1.212
C7-C3: 1.557

angle: value (degrees)
C1-C2-C3: 178.8
C2-C3-C4: 116.6
C2-C3-C7: 117.3
C4-C3-C7: 85.0
C3-C4-O5: 135.2
C3-C4-N6: 90.9
O5-C4-N6: 133.9
C4-N6-C7: 96.1
N6-C7-C8: 114.7
N6-C7-C3: 87.5
C8-C7-C3: 117.0
C7-C8-C9: 112.0
C8-C9-C10: 116.7
C8-C9-O11: 121.0